## Bond dissociation enthalpies (computed, gas phase, 298.15 K, from a machine-learned potential, ±0.02 eV)

### C=CCC=Cc1cccc(CN)c1

| bond | radicals formed | bond dissociation enthalpy (eV) |
| --- | --- | --- |
| C-C | [CH]=C + [CH2]C=Cc1cccc(CN)c1 | 3.518 |
| C-C | [CH2]C=C + [CH]=Cc1cccc(CN)c1 | 3.779 |
| C-C | [CH]=CCC=C + NCc1c[c]ccc1 | 5.057 |
| C-C | C=CCC=Cc1c[c]ccc1 + [CH2]N | 4.119 |
| C-N | [CH2]c1cccc(C=CCC=C)c1 + [NH2] | 3.165 |
| C-H | [CH]=CCC=Cc1cccc(CN)c1 + [H] | 4.821 |
| C-H | C=[C]CC=Cc1cccc(CN)c1 + [H] | 4.704 |
| C-H | C=C[CH]C=Cc1cccc(CN)c1 + [H] | 3.233 |
| C-H | C=CC[C]=Cc1cccc(CN)c1 + [H] | 4.707 |
| C-H | C=CCC=[C]c1cccc(CN)c1 + [H] | 4.514 |
| C-H | C=CCC=Cc1[c]ccc(CN)c1 + [H] | 4.862 |
| C-H | C=CCC=Cc1c[c]cc(CN)c1 + [H] | 4.873 |
| C-H | C=CCC=Cc1cc[c]c(CN)c1 + [H] | 4.891 |
| C-H | C=CCC=Cc1cccc([CH]N)c1 + [H] | 3.473 |
| N-H | C=CCC=Cc1cccc(C[NH])c1 + [H] | 4.355 |
| C-H | C=CCC=Cc1[c]c(CN)ccc1 + [H] | 4.885 |

### C=CCC=Cc1cccc(O)c1

| bond | radicals formed | bond dissociation enthalpy (eV) |
| --- | --- | --- |
| C-C | [CH]=C + [CH2]C=Cc1cccc(O)c1 | 3.525 |
| C-C | [CH2]C=C + [CH]=Cc1cccc(O)c1 | 3.737 |
| C-C | [CH]=CCC=C + Oc1c[c]ccc1 | 5.065 |
| C-O | C=CCC=Cc1c[c]ccc1 + [OH] | 4.830 |
| C-H | [CH]=CCC=Cc1cccc(O)c1 + [H] | 4.838 |
| C-H | C=[C]CC=Cc1cccc(O)c1 + [H] | 4.685 |
| C-H | C=C[CH]C=Cc1cccc(O)c1 + [H] | 3.138 |
| C-H | C=CC[C]=Cc1cccc(O)c1 + [H] | 4.699 |
| C-H | C=CCC=[C]c1cccc(O)c1 + [H] | 4.530 |
| C-H | C=CCC=Cc1[c]ccc(O)c1 + [H] | 4.940 |
| C-H | C=CCC=Cc1c[c]cc(O)c1 + [H] | 4.889 |
| C-H | C=CCC=Cc1cc[c]c(O)c1 + [H] | 4.927 |
| O-H | C=CCC=Cc1cccc([O])c1 + [H] | 3.811 |
| C-H | C=CCC=Cc1[c]c(O)ccc1 + [H] | 4.891 |

### C=CCC=Cc1cccc(S)c1

| bond | radicals formed | bond dissociation enthalpy (eV) |
| --- | --- | --- |
| C-C | [CH]=C + [CH2]C=Cc1cccc(S)c1 | 3.526 |
| C-C | [CH2]C=C + [CH]=Cc1cccc(S)c1 | 3.740 |
| C-C | [CH]=CCC=C + Sc1c[c]ccc1 | 5.061 |
| C-S | C=CCC=Cc1c[c]ccc1 + [SH] | 3.798 |
| C-H | [CH]=CCC=Cc1cccc(S)c1 + [H] | 4.822 |
| C-H | C=[C]CC=Cc1cccc(S)c1 + [H] | 4.710 |
| C-H | C=C[CH]C=Cc1cccc(S)c1 + [H] | 3.133 |
| C-H | C=CC[C]=Cc1cccc(S)c1 + [H] | 4.700 |
| C-H | C=CCC=[C]c1cccc(S)c1 + [H] | 4.521 |
| C-H | C=CCC=Cc1[c]ccc(S)c1 + [H] | 4.888 |
| C-H | C=CCC=Cc1c[c]cc(S)c1 + [H] | 4.877 |
| C-H | C=CCC=Cc1cc[c]c(S)c1 + [H] | 4.909 |
| S-H | C=CCC=Cc1cccc([S])c1 + [H] | 3.481 |
| C-H | C=CCC=Cc1[c]c(S)ccc1 + [H] | 4.863 |

### C=CCC=Cc1cccc(SC)c1

| bond | radicals formed | bond dissociation enthalpy (eV) |
| --- | --- | --- |
| C-C | [CH]=C + [CH2]C=Cc1cccc(SC)c1 | 3.523 |
| C-C | [CH2]C=C + [CH]=Cc1cccc(SC)c1 | 3.737 |
| C-C | [CH]=CCC=C + CSc1c[c]ccc1 | 5.061 |
| C-S | C=CCC=Cc1c[c]ccc1 + C[S] | 3.743 |
| C-S | C=CCC=Cc1cccc([S])c1 + [CH3] | 2.917 |
| C-H | [CH]=CCC=Cc1cccc(SC)c1 + [H] | 4.820 |
| C-H | C=[C]CC=Cc1cccc(SC)c1 + [H] | 4.689 |
| C-H | C=C[CH]C=Cc1cccc(SC)c1 + [H] | 3.139 |
| C-H | C=CC[C]=Cc1cccc(SC)c1 + [H] | 4.699 |
| C-H | C=CCC=[C]c1cccc(SC)c1 + [H] | 4.515 |
| C-H | C=CCC=Cc1[c]ccc(SC)c1 + [H] | 4.892 |
| C-H | C=CCC=Cc1c[c]cc(SC)c1 + [H] | 4.873 |
| C-H | C=CCC=Cc1cc[c]c(SC)c1 + [H] | 4.883 |
| C-H | [CH2]Sc1cccc(C=CCC=C)c1 + [H] | 4.071 |
| C-H | C=CCC=Cc1[c]c(SC)ccc1 + [H] | 4.832 |

### C=CCc1cccc(C=CC#N)c1

| bond | radicals formed | bond dissociation enthalpy (eV) |
| --- | --- | --- |
| C-C | [CH]=C + [CH2]c1cccc(C=CC#N)c1 | 3.839 |
| C-C | [CH2]C=C + N#CC=Cc1c[c]ccc1 | 3.849 |
| C-C | C=CCc1c[c]ccc1 + [CH]=CC#N | 5.202 |
| C-C | [CH]=Cc1cccc(CC=C)c1 + [C]#N | 5.764 |
| C-H | [CH]=CCc1cccc(C=CC#N)c1 + [H] | 4.829 |
| C-H | C=[C]Cc1cccc(C=CC#N)c1 + [H] | 4.682 |
| C-H | C=C[CH]c1cccc(C=CC#N)c1 + [H] | 3.551 |
| C-H | C=CCc1[c]ccc(C=CC#N)c1 + [H] | 4.902 |
| C-H | C=CCc1c[c]cc(C=CC#N)c1 + [H] | 4.899 |
| C-H | C=CCc1cc[c]c(C=CC#N)c1 + [H] | 4.924 |
| C-H | C=CCc1cccc([C]=CC#N)c1 + [H] | 4.611 |
| C-H | C=CCc1cccc(C=[C]C#N)c1 + [H] | 4.613 |
| C-H | C=CCc1[c]c(C=CC#N)ccc1 + [H] | 4.864 |

### C=CCc1cccc(C=CC(=O)OC)c1

| bond | radicals formed | bond dissociation enthalpy (eV) |
| --- | --- | --- |
| C-C | [CH]=C + [CH2]c1cccc(C=CC(=O)OC)c1 | 3.836 |
| C-C | [CH2]C=C + COC(=O)C=Cc1c[c]ccc1 | 3.836 |
| C-C | C=CCc1c[c]ccc1 + [CH]=CC(=O)OC | 5.160 |
| C-C | [CH]=Cc1cccc(CC=C)c1 + CO[C]=O | 4.631 |
| C-O | C=CCc1cccc(C=C[C]=O)c1 + C[O] | 4.321 |
| C-O | C=CCc1cccc(C=CC([O])=O)c1 + [CH3] | 3.799 |
| C-H | [CH]=CCc1cccc(C=CC(=O)OC)c1 + [H] | 4.846 |
| C-H | C=[C]Cc1cccc(C=CC(=O)OC)c1 + [H] | 4.677 |
| C-H | C=C[CH]c1cccc(C=CC(=O)OC)c1 + [H] | 3.548 |
| C-H | C=CCc1[c]ccc(C=CC(=O)OC)c1 + [H] | 4.902 |
| C-H | C=CCc1c[c]cc(C=CC(=O)OC)c1 + [H] | 4.887 |
| C-H | C=CCc1cc[c]c(C=CC(=O)OC)c1 + [H] | 4.882 |
| C-H | C=CCc1cccc([C]=CC(=O)OC)c1 + [H] | 4.595 |
| C-H | C=CCc1cccc(C=[C]C(=O)OC)c1 + [H] | 4.873 |
| C-H | [CH2]OC(=O)C=Cc1cccc(CC=C)c1 + [H] | 4.285 |
| C-H | C=CCc1[c]c(C=CC(=O)OC)ccc1 + [H] | 4.872 |

### C=Cc1cccc(-c2cccs2)c1

| bond | radicals formed | bond dissociation enthalpy (eV) |
| --- | --- | --- |
| C-C | [CH]=C + [c]1cccc(-c2cccs2)c1 | 5.012 |
| C-C | C=Cc1c[c]ccc1 + [c]1cccs1 | 5.339 |
| C-H | [CH]=Cc1cccc(-c2cccs2)c1 + [H] | 4.812 |
| C-H | C=[C]c1cccc(-c2cccs2)c1 + [H] | 4.473 |
| C-H | C=Cc1[c]ccc(-c2cccs2)c1 + [H] | 4.886 |
| C-H | C=Cc1c[c]cc(-c2cccs2)c1 + [H] | 4.885 |
| C-H | C=Cc1cc[c]c(-c2cccs2)c1 + [H] | 4.885 |
| C-H | C=Cc1cccc(-c2[c]ccs2)c1 + [H] | 4.975 |
| C-H | C=Cc1cccc(-c2c[c]cs2)c1 + [H] | 5.006 |
| C-H | C=Cc1cccc(-c2cc[c]s2)c1 + [H] | 5.104 |
| C-H | C=Cc1[c]c(-c2cccs2)ccc1 + [H] | 4.848 |

### C=Cc1cccc(B(O)O)c1

| bond | radicals formed | bond dissociation enthalpy (eV) |
| --- | --- | --- |
| C-C | [CH]=C + OB(O)c1c[c]ccc1 | 5.013 |
| C-B | C=Cc1c[c]ccc1 + O[B]O | 5.084 |
| B-O | C=Cc1cccc([B]O)c1 + [OH] | 6.433 |
| C-H | [CH]=Cc1cccc(B(O)O)c1 + [H] | 4.804 |
| C-H | C=[C]c1cccc(B(O)O)c1 + [H] | 4.480 |
| C-H | C=Cc1[c]ccc(B(O)O)c1 + [H] | 4.854 |
| C-H | C=Cc1c[c]cc(B(O)O)c1 + [H] | 4.874 |
| C-H | C=Cc1cc[c]c(B(O)O)c1 + [H] | 4.796 |
| O-H | C=Cc1cccc(B([O])O)c1 + [H] | 4.990 |
| C-H | C=Cc1[c]c(B(O)O)ccc1 + [H] | 4.761 |